Vibrations, computed (isolated molecules, harmonic)

C=CCOC(=O)CSC, C6H10O2S

Vibrational wavenumbers, cm⁻¹: 35, 63, 92, 97, 138, 168, 188, 269, 312, 321, 413, 549, 570, 662, 713, 740, 814, 843, 906, 925, 954, 986, 1010, 1016, 1028, 1061, 1122, 1166, 1251, 1302, 1317, 1328, 1365, 1420, 1457, 1459, 1474, 1485, 1490, 1701, 1790, 3047, 3068, 3084, 3117, 3141, 3148, 3150, 3155, 3162, 3245
Zero-point energy: 96.2 kcal/mol
Entropy at 298.15 K (vibrations below 60 cm^-1 counted as 60): 429.6 J/(mol K)
Rotational constants (GHz): 2.144, 0.928, 0.816

C=CCOC(=O)C[N+](=O)[O-], C5H7NO4

Vibrational wavenumbers, cm⁻¹: 28, 50, 67, 84, 112, 157, 284, 301, 361, 462, 467, 587, 593, 664, 729, 788, 904, 951, 959, 962, 991, 1018, 1022, 1031, 1196, 1216, 1232, 1309, 1319, 1372, 1404, 1415, 1456, 1465, 1496, 1627, 1696, 1821, 3084, 3117, 3148, 3152, 3185, 3188, 3244
Zero-point energy: 79.7 kcal/mol
Entropy at 298.15 K (vibrations below 60 cm^-1 counted as 60): 426.4 J/(mol K)
Rotational constants (GHz): 3.848, 0.592, 0.573

C=CCOC(=O)Cc1ccc(OC)cc1, C12H14O3

Vibrational wavenumbers, cm⁻¹: 6, 20, 34, 66, 80, 96, 118, 175, 210, 258, 283, 309, 350, 358, 388, 422, 430, 479, 522, 535, 611, 646, 691, 716, 741, 805, 824, 837, 852, 882, 944, 949, 951, 962, 977, 995, 1026, 1032, 1045, 1084, 1125, 1155, 1183, 1194, 1197, 1213, 1226, 1281, 1289, 1309, 1318, 1331, 1337, 1357, 1396, 1456, 1464, 1480, 1482, 1493, 1506, 1518, 1555, 1631, 1665, 1696, 1791, 3022, 3077, 3081, 3090, 3140, 3143, 3145, 3158, 3181, 3182, 3183, 3208, 3221, 3240
Zero-point energy: 149.3 kcal/mol
Entropy at 298.15 K (vibrations below 60 cm^-1 counted as 60): 513.8 J/(mol K)
Rotational constants (GHz): 0.964, 0.314, 0.270